Tautomeric equilibria (computed, gas phase, 298.15 K, ±0.3 kcal/mol)

{"tautomer_a": "C=C(O)C1=CC(B(O)O)C1", "tautomer_b": "CC(=O)C1=CC(B(O)O)C1", "delta_h_a_to_b_kcal_per_mol": -9.8, "delta_g_a_to_b_kcal_per_mol": -10.7}
{"tautomer_a": "CC(O)=C1C=CC1", "tautomer_b": "CC(=O)C1=CCC1", "delta_h_a_to_b_kcal_per_mol": -12.3, "delta_g_a_to_b_kcal_per_mol": -13.1}
{"tautomer_a": "C=C(O)C1C=CC1", "tautomer_b": "CC(=O)C1=CCC1", "delta_h_a_to_b_kcal_per_mol": -14.6, "delta_g_a_to_b_kcal_per_mol": -15.9}
{"tautomer_a": "CC(=O)C1C=CC1", "tautomer_b": "CC(=O)C1=CCC1", "delta_h_a_to_b_kcal_per_mol": -3.7, "delta_g_a_to_b_kcal_per_mol": -4.0}
{"tautomer_a": "C=C(O)C1=CCC1", "tautomer_b": "CC(=O)C1=CCC1", "delta_h_a_to_b_kcal_per_mol": -10.3, "delta_g_a_to_b_kcal_per_mol": -11.3}